# Conformers (computed, gas phase, atoms numbered as in the SMILES, hydrogens last, ±0.1 kcal/mol)

## CC(=O)NCCCC(C)C

conformer: shape | relative energy (kcal/mol)
1: C1-C2-N4-C5 176°; C2-N4-C5-C6 -102°; N4-C5-C6-C7 62°; C5-C6-C7-C8 66°; C6-C7-C8-C9 -174° | 0.00
2: C1-C2-N4-C5 -176°; C2-N4-C5-C6 80°; N4-C5-C6-C7 -178°; C5-C6-C7-C8 -176°; C6-C7-C8-C9 174° | 0.33
3: C1-C2-N4-C5 -176°; C2-N4-C5-C6 81°; N4-C5-C6-C7 -179°; C5-C6-C7-C8 175°; C6-C7-C8-C9 61° | 0.34
4: C1-C2-N4-C5 -177°; C2-N4-C5-C6 82°; N4-C5-C6-C7 63°; C5-C6-C7-C8 175°; C6-C7-C8-C9 62° | 0.38
5: C1-C2-N4-C5 -177°; C2-N4-C5-C6 82°; N4-C5-C6-C7 64°; C5-C6-C7-C8 -176°; C6-C7-C8-C9 -62° | 0.42

## CC(=O)NCCCC(N)=O

1: C1-C2-N4-C5 179°; C2-N4-C5-C6 99°; N4-C5-C6-C7 -70°; C5-C6-C7-C8 -75°; C6-C7-C8-N9 101°; hydrogen bond N9-H···O3 1.94 Å | 0.00
2: C1-C2-N4-C5 -176°; C2-N4-C5-C6 98°; N4-C5-C6-C7 -62°; C5-C6-C7-C8 80°; C6-C7-C8-N9 -140° | 1.43
3: C1-C2-N4-C5 -180°; C2-N4-C5-C6 73°; N4-C5-C6-C7 -163°; C5-C6-C7-C8 70°; C6-C7-C8-N9 12°; hydrogen bond N9-H···O3 2.00 Å | 1.71
4: C1-C2-N4-C5 -174°; C2-N4-C5-C6 79°; N4-C5-C6-C7 49°; C5-C6-C7-C8 50°; C6-C7-C8-N9 96°; hydrogen bond N4-H···O10 2.26 Å | 2.34
5: C1-C2-N4-C5 -179°; C2-N4-C5-C6 -168°; N4-C5-C6-C7 63°; C5-C6-C7-C8 -85°; C6-C7-C8-N9 179°; hydrogen bond N4-H···O10 2.02 Å | 2.59

## CC(=O)NCCCC1CC1

1: C1-C2-N4-C5 -180°; C2-N4-C5-C6 104°; N4-C5-C6-C7 -63°; C5-C6-C7-C8 -64°; C6-C7-C8-C9 -77° | 0.00
2: C1-C2-N4-C5 -177°; C2-N4-C5-C6 83°; N4-C5-C6-C7 -177°; C5-C6-C7-C8 179°; C6-C7-C8-C9 -84° | 0.54
3: C1-C2-N4-C5 -177°; C2-N4-C5-C6 82°; N4-C5-C6-C7 63°; C5-C6-C7-C8 179°; C6-C7-C8-C9 -155° | 0.66
4: C1-C2-N4-C5 -176°; C2-N4-C5-C6 82°; N4-C5-C6-C7 -178°; C5-C6-C7-C8 -64°; C6-C7-C8-C9 -78° | 0.93
5: C1-C2-N4-C5 176°; C2-N4-C5-C6 -80°; N4-C5-C6-C7 -60°; C5-C6-C7-C8 -62°; C6-C7-C8-C9 -148° | 0.95

## CC(=O)NCCCCN

1: C1-C2-N4-C5 -179°; C2-N4-C5-C6 99°; N4-C5-C6-C7 -62°; C5-C6-C7-C8 -84°; C6-C7-C8-N9 55°; hydrogen bond N9-H···O3 2.19 Å | 0.00
2: C1-C2-N4-C5 -175°; C2-N4-C5-C6 90°; N4-C5-C6-C7 49°; C5-C6-C7-C8 57°; C6-C7-C8-N9 -75°; hydrogen bond N4-H···N9 2.29 Å | 1.12
3: C1-C2-N4-C5 -176°; C2-N4-C5-C6 104°; N4-C5-C6-C7 -64°; C5-C6-C7-C8 -64°; C6-C7-C8-N9 -59° | 1.49
4: C1-C2-N4-C5 -175°; C2-N4-C5-C6 79°; N4-C5-C6-C7 -178°; C5-C6-C7-C8 -180°; C6-C7-C8-N9 179° | 1.54
5: C1-C2-N4-C5 -175°; C2-N4-C5-C6 80°; N4-C5-C6-C7 -174°; C5-C6-C7-C8 -57°; C6-C7-C8-N9 -53° | 1.55